Geometry and vibrations, calculated (isolated molecules, Å, at the energy minimum)

FC(F)(F)N1C[C@H]2CCCC[C@H]21, C8H12F3N

24
C8H12F3N
C 0.7422 0.4848 1.8619
H -1.1748 -0.7566 -2.3775
C -0.0572 0.7286 -0.5277
C 0.6790 1.3733 0.6258
N 0.5936 -0.4281 -1.2048
H -0.7446 -2.1327 -1.3144
C -0.7359 -1.0504 -1.4219
C -1.2572 -0.2072 -0.2429
C 1.3990 -0.1860 -2.3152
F 1.7784 -1.3338 -2.8774
F 0.8036 0.5331 -3.2981
C -0.6462 -0.0377 2.2136
H -0.4525 -1.7706 0.9914
H -2.2346 0.2505 -0.3747
H -1.3296 0.8048 2.3608
F 2.4861 0.5027 -1.9634
H -0.3404 1.4812 -1.2703
C -1.1543 -0.9395 1.0946
H 0.1413 2.2919 0.8786
H 1.6757 1.6703 0.2973
H 1.4057 -0.3627 1.6749
H -0.6192 -0.5935 3.1511
H -2.1239 -1.3718 1.3453
H 1.1657 1.0493 2.6928

Frequencies (harmonic, cm-1): 58, 76, 136, 154, 209, 262, 335, 356, 403, 432, 452, 487, 530, 594, 621, 647, 746, 780, 796, 836, 874, 908, 920, 958, 997, 1028, 1046, 1070, 1081, 1089, 1123, 1146, 1161, 1169, 1191, 1232, 1242, 1262, 1286, 1305, 1310, 1341, 1349, 1365, 1370, 1385, 1394, 1402, 1415, 1479, 1491, 1496, 1506, 1522, 3017, 3018, 3033, 3034, 3039, 3046, 3078, 3082, 3086, 3092, 3106, 3120
Zero-point energy: 125.2 kcal/mol
Entropy at 298.15 K (vibrations below 60 cm^-1 counted as 60): 416.9 J/(mol K)
Rotational constants (GHz): 1.819, 0.654, 0.573

FC(F)(F)N1CC[C@H]2CSCC[C@H]21, C8H12F3NS

25
C8H12F3NS
C -0.6068 0.7965 1.7822
N -0.2179 -0.5726 1.3709
F -1.1161 -1.4735 3.2138
C -0.0064 -0.6200 -0.0928
C -0.3600 1.6463 0.5390
H 1.3264 -1.1834 -2.4879
H 2.9157 -0.6060 -1.9930
H -0.7335 2.0868 -2.2110
F -2.2884 -1.6033 1.4167
H -0.9949 2.5300 0.5218
H -0.0206 1.1086 2.6423
H -1.6637 0.8264 2.0554
C -1.0110 -1.5852 1.8894
H -0.7616 0.4038 -2.7205
H 2.0181 0.0118 0.2443
H -1.7568 0.4843 -0.5667
H 1.8254 -1.7078 -0.0505
C -0.6772 0.6690 -0.5863
C 1.4917 -0.7187 -0.3706
S 1.4480 1.2044 -2.3309
H 0.6789 1.9697 0.4787
F -0.5074 -2.7879 1.6004
H -0.5055 -1.4947 -0.5131
C -0.3230 1.0991 -2.0022
C 1.8466 -0.4838 -1.8294

Frequencies (harmonic, cm-1): 42, 67, 106, 163, 190, 200, 268, 289, 316, 324, 402, 422, 472, 510, 567, 597, 630, 653, 685, 714, 738, 811, 819, 834, 892, 905, 973, 988, 1021, 1032, 1040, 1066, 1105, 1115, 1129, 1148, 1182, 1215, 1224, 1240, 1264, 1276, 1295, 1311, 1317, 1330, 1348, 1362, 1381, 1396, 1402, 1420, 1468, 1475, 1487, 1510, 1533, 3013, 3034, 3041, 3044, 3044, 3064, 3070, 3097, 3099, 3112, 3113, 3126
Zero-point energy: 126.6 kcal/mol
Entropy at 298.15 K (vibrations below 60 cm^-1 counted as 60): 443.6 J/(mol K)
Rotational constants (GHz): 1.528, 0.433, 0.393

FC(F)(F)N1CCC[C@H]2CCCC[C@H]2C1, C11H18F3N

33
C11H18F3N
H -0.7604 -0.9996 -3.7648
F 2.1707 3.2562 1.6344
C 0.0609 0.1000 -2.1018
H 0.1347 1.9291 -0.3419
H 1.6326 -0.6385 -0.8512
H -1.2158 -2.9063 0.0627
C -1.1065 0.3720 2.1053
H 0.1071 1.8308 3.0869
H -2.0326 0.7366 2.5556
H -0.6099 2.4060 1.5834
C -0.1922 -1.0152 0.1754
H -1.4832 -2.9720 -2.4052
C 2.2235 1.9124 1.8275
H 0.7483 0.6884 -2.7147
C -0.5687 -2.2973 -0.5719
C -0.1364 1.5433 2.0672
N 1.1093 1.2169 1.3619
C -0.2988 -1.2052 -2.7981
H -0.8476 0.7020 -1.9938
F 3.3352 1.4988 1.2147
H 0.3416 -2.8799 -0.7450
F 2.3900 1.7402 3.1406
H -2.2183 -1.0011 0.9085
C 0.9572 1.2480 -0.0977
H 0.4272 -1.3105 1.0256
H -1.7988 0.4634 0.0566
C 0.6771 -0.1200 -0.7191
C -1.4105 -0.2814 0.7573
H 0.6118 -1.7791 -2.9939
H 1.8535 1.6684 -0.5495
H -0.7041 -0.3912 2.7748
C -1.2294 -2.0296 -1.9180
H -2.1675 -1.4855 -1.7719

Frequencies (harmonic, cm-1): 54, 61, 83, 146, 162, 195, 229, 285, 293, 301, 321, 392, 394, 435, 445, 464, 476, 508, 553, 601, 612, 622, 690, 755, 801, 817, 856, 880, 883, 895, 908, 942, 968, 991, 1002, 1030, 1045, 1077, 1088, 1105, 1111, 1123, 1140, 1153, 1169, 1192, 1222, 1236, 1254, 1263, 1289, 1294, 1299, 1309, 1326, 1340, 1356, 1370, 1379, 1387, 1389, 1399, 1404, 1410, 1423, 1437, 1437, 1485, 1487, 1491, 1494, 1498, 1501, 1508, 1518, 2992, 3003, 3008, 3014, 3018, 3020, 3023, 3025, 3031, 3041, 3059, 3063, 3068, 3076, 3080, 3081, 3111, 3124
Zero-point energy: 180.5 kcal/mol
Entropy at 298.15 K (vibrations below 60 cm^-1 counted as 60): 472.4 J/(mol K)
Rotational constants (GHz): 1.180, 0.359, 0.316

FC(F)(F)N1CCCC[C@H]2CCS[C@H]21, C9H14F3NS

28
C9H14F3NS
H -0.0147 -2.2078 -2.0700
C -0.2330 2.0573 -0.7416
S 1.6284 -1.6435 1.1313
N 0.0862 0.6619 1.2518
H 2.3129 -2.7130 -0.8955
H 0.9978 -0.8324 -1.6377
H 0.2890 2.7621 -1.3930
H 1.4906 0.8013 -0.2900
C 0.2800 1.1076 2.5585
C -0.9776 1.0426 -1.6040
C -1.6168 -0.1288 -0.8549
H -1.2629 -2.0557 -0.0286
H -2.2741 -0.6506 -1.5538
C -0.0004 -0.7702 1.0680
C -0.6597 -1.1765 -0.2733
C 0.7724 1.4453 0.2205
H -1.7693 1.5686 -2.1403
H -0.3060 0.6562 -2.3733
F 0.0378 2.4200 2.6458
C 1.3502 -2.5498 -0.4163
C 0.4254 -1.6649 -1.2315
F -0.5305 0.4822 3.4139
H 0.8940 -3.5160 -0.2045
H -0.9467 2.6344 -0.1508
H -0.6049 -1.1460 1.8860
F 1.5342 0.9323 3.0355
H 1.3512 2.2312 0.7010
H -2.2534 0.2519 -0.0534

Frequencies (harmonic, cm-1): 47, 66, 85, 144, 188, 198, 233, 261, 299, 319, 346, 372, 435, 451, 488, 507, 530, 572, 600, 648, 696, 713, 744, 769, 799, 848, 878, 892, 894, 930, 975, 1004, 1025, 1029, 1074, 1080, 1107, 1135, 1147, 1158, 1173, 1201, 1227, 1241, 1246, 1277, 1292, 1304, 1322, 1328, 1362, 1376, 1383, 1388, 1405, 1409, 1411, 1453, 1481, 1487, 1490, 1499, 1507, 1519, 3020, 3032, 3036, 3040, 3051, 3056, 3061, 3071, 3078, 3089, 3106, 3118, 3126, 3137
Zero-point energy: 145.1 kcal/mol
Entropy at 298.15 K (vibrations below 60 cm^-1 counted as 60): 461.2 J/(mol K)
Rotational constants (GHz): 0.834, 0.580, 0.418

FC(F)(F)N1CCOC1, C4H6F3NO

15
C4H6F3NO
F 2.1077 1.6141 0.7063
H -1.5389 0.6222 0.5602
C -0.9302 -0.2795 0.6071
C 0.9625 -0.4590 -0.7866
H -2.1355 -1.0314 -1.0701
H 1.4663 -1.4146 -0.6245
H -0.9522 -2.1950 -0.4220
H 1.6265 0.2364 -1.2906
F 0.2598 2.2550 -0.1748
C -1.1464 -1.1398 -0.6375
N 0.5046 0.0561 0.5116
O -0.1935 -0.6466 -1.5636
F 0.3221 1.7878 1.9206
H -1.1441 -0.8110 1.5302
C 0.7914 1.4052 0.7337

Frequencies (harmonic, cm-1): 49, 84, 210, 230, 311, 377, 440, 519, 602, 623, 687, 738, 816, 895, 975, 981, 1026, 1106, 1114, 1137, 1160, 1182, 1235, 1258, 1286, 1298, 1358, 1375, 1400, 1423, 1518, 1528, 1545, 3020, 3035, 3074, 3131, 3148, 3150
Zero-point energy: 70.1 kcal/mol
Entropy at 298.15 K (vibrations below 60 cm^-1 counted as 60): 368.0 J/(mol K)
Rotational constants (GHz): 3.154, 1.304, 1.158

FC(F)(F)N1CN[C@H]2CCC[C@@H]21, C7H11F3N2

23
C7H11F3N2
H 1.0274 0.4708 2.8791
C -0.7324 -0.6993 2.1926
H -1.9403 -1.5541 0.5386
H -1.0819 0.6743 -0.0546
C -0.9079 -1.2938 0.7565
H 2.2850 0.0131 -1.6035
F -0.0872 -0.2730 -3.6455
N 0.2032 -0.2964 -1.4198
H -0.2372 1.4458 2.1322
C -0.6878 -0.0932 -2.4680
F -1.2236 1.1566 -2.5170
H 1.5331 -0.5949 0.7384
H -1.6854 -0.3465 2.5811
H -0.3717 -1.4604 2.8808
C 0.2830 0.4875 2.0875
C 0.8544 0.2650 0.7062
C -0.3639 -0.1577 -0.0829
H 1.3280 1.3653 -2.2378
H 0.9190 2.1050 -0.1315
N 1.4962 1.2701 -0.1301
C 1.4053 0.6296 -1.4406
H -0.2937 -2.1833 0.6197
F -1.7216 -0.9302 -2.3813

Frequencies (harmonic, cm-1): 58, 76, 111, 148, 218, 242, 314, 353, 381, 456, 492, 533, 592, 611, 638, 682, 714, 763, 826, 876, 893, 898, 949, 973, 989, 1006, 1037, 1055, 1116, 1121, 1158, 1179, 1188, 1200, 1205, 1256, 1258, 1273, 1294, 1310, 1323, 1333, 1367, 1378, 1383, 1409, 1434, 1474, 1494, 1509, 1524, 1527, 2969, 3014, 3054, 3069, 3077, 3084, 3112, 3126, 3136, 3139, 3488
Zero-point energy: 118.5 kcal/mol
Entropy at 298.15 K (vibrations below 60 cm^-1 counted as 60): 417.2 J/(mol K)
Rotational constants (GHz): 1.720, 0.707, 0.577